Calculated positions (bohr) and forces (hartree/bohr, ±0.00018), distorted molecules. Atoms in the order of the SMILES, hydrogens last

CC(C)(C)[C@H]1CC[C@@H](O)C1=O:

Energy above the relaxed shape: 0.3164 hartree

atom,x (bohr),y (bohr),z (bohr),Fx (hartree/bohr),Fy (hartree/bohr),Fz (hartree/bohr)
C1,3.250,2.496,-2.031,-0.0623,-0.1301,0.0075
C2,1.909,1.078,0.614,0.1637,-0.1502,-0.2685
C3,0.693,2.601,1.962,-0.0764,0.3019,0.0206
C4,4.290,-0.172,1.794,-0.1047,-0.0693,-0.0058
C5,0.199,-0.777,-1.010,0.0529,-0.1381,0.1055
C6,-1.089,-2.530,1.457,0.0214,0.0441,-0.0086
C7,-3.829,-1.785,1.024,-0.0399,-0.0615,0.0835
C8,-4.312,-1.908,-1.741,0.0099,0.1712,0.0125
O9,-6.219,-0.068,-2.364,-0.0285,-0.0025,-0.0229
C10,-2.075,-0.239,-2.577,0.0752,-0.0969,0.0905
O11,-1.701,1.393,-3.933,-0.0404,0.1028,-0.1127
H12,4.254,0.935,-3.142,-0.0277,0.0079,0.0094
H13,4.765,3.194,-1.434,0.1199,0.0918,0.0539
H14,2.069,3.427,-3.229,-0.0312,0.0326,-0.0236
H15,-0.670,4.028,0.590,0.0261,-0.0419,0.0349
H16,1.843,4.366,2.750,-0.0056,-0.0344,-0.0157
H17,-0.302,2.347,3.439,-0.0758,-0.0457,0.1038
H18,3.351,-1.094,3.380,0.0125,-0.0073,0.0112
H19,5.296,-1.657,0.865,0.0023,-0.0016,-0.0183
H20,5.374,1.125,2.527,0.0632,0.0731,0.0338
H21,1.572,-2.644,-2.018,-0.0384,0.0662,0.0209
H22,-0.069,-2.404,3.482,-0.0326,0.0067,-0.0487
H23,-1.019,-4.412,0.942,0.0100,-0.0425,-0.0082
H24,-4.373,-0.051,2.055,0.0020,-0.0022,-0.0202
H25,-5.066,-3.398,2.045,0.0195,0.0367,-0.0206
H26,-4.446,-3.592,-2.504,-0.0112,-0.0850,-0.0402
H27,-5.697,1.008,-3.839,-0.0038,-0.0256,0.0259

Bond to hydrogen, length, relaxed length, force on H away from its neighbour:
C1–H12 2.163 2.062 -0.0234
C1–H13 1.772 2.062 0.1569
C1–H14 1.923 2.053 0.0497
C3–H15 2.403 2.060 -0.0596
C3–H16 2.249 2.060 -0.0354
C3–H17 1.799 2.061 0.1336
C4–H18 2.061 2.059 0.0062
C4–H19 2.020 2.062 0.0107
C4–H20 1.842 2.061 0.1021
C5–H21 2.527 2.068 -0.0781
C6–H22 2.271 2.054 -0.0577
C6–H23 1.952 2.059 0.0435
C7–H24 2.089 2.063 -0.0123
C7–H25 2.275 2.053 -0.0459
C8–H26 1.854 2.079 0.0946
O9–H27 1.899 1.826 -0.0357

CS/C=N\CCN:

Energy above the relaxed shape: 0.0309 hartree

atom,x (bohr),y (bohr),z (bohr),Fx (hartree/bohr),Fy (hartree/bohr),Fz (hartree/bohr)
C1,1.703,-6.451,1.467,-0.0117,0.0062,0.0802
S2,1.994,-3.043,1.833,-0.0054,0.0017,-0.0022
C3,-0.563,-2.138,-0.071,-0.0234,0.0681,-0.0151
N4,-1.364,0.239,-0.592,0.0362,-0.1019,0.0205
C5,0.159,2.104,0.637,-0.0072,0.0352,-0.0447
C6,-0.976,4.587,-0.383,0.0216,0.0328,0.0690
N7,-0.713,4.939,-3.027,0.0391,-0.0453,0.0155
H8,1.973,-6.872,-0.384,0.0072,-0.0184,-0.0522
H9,-0.158,-7.120,2.246,0.0179,0.0075,-0.0125
H10,3.192,-7.299,2.723,-0.0125,0.0087,-0.0168
H11,-1.599,-3.663,-0.891,-0.0062,-0.0095,-0.0048
H12,2.132,2.096,0.122,0.0109,-0.0077,-0.0139
H13,0.274,1.850,2.611,-0.0136,0.0051,0.0296
H14,-2.905,4.671,0.305,-0.0095,-0.0022,-0.0005
H15,0.011,6.165,0.708,-0.0096,-0.0138,-0.0178
H16,-1.431,6.495,-3.595,-0.0240,0.0434,-0.0175
H17,-1.506,3.447,-3.832,-0.0097,-0.0100,-0.0167

Bond to hydrogen, length, relaxed length, force on H away from its neighbour:
C1–H8 1.917 2.054 0.0554
C1–H9 2.125 2.053 -0.0226
C1–H10 2.125 2.053 -0.0222
C3–H11 2.018 2.056 0.0123
C5–H12 2.039 2.070 0.0141
C5–H13 1.994 2.071 0.0279
C6–H14 2.050 2.071 0.0087
C6–H15 2.157 2.062 -0.0235
N7–H16 1.805 1.910 0.0525
N7–H17 1.872 1.914 0.0193

C[S@](=O)C[C@@](N)(O)CC#N:

Energy above the relaxed shape: 0.0219 hartree

atom,x (bohr),y (bohr),z (bohr),Fx (hartree/bohr),Fy (hartree/bohr),Fz (hartree/bohr)
C1,-5.244,-2.097,0.184,-0.0001,0.0007,-0.0003
S2,-2.701,-0.399,1.626,0.0003,0.0002,-0.0001
O3,-3.430,2.332,1.620,0.0000,-0.0002,-0.0001
C4,-0.475,-0.780,-0.940,-0.0001,0.0002,0.0006
C5,1.697,1.127,-0.722,-0.0007,-0.0001,-0.0010
N6,3.536,0.481,-2.608,0.0001,0.0000,0.0001
O7,0.800,3.608,-1.117,0.0008,-0.0003,0.0000
C8,2.991,1.026,1.886,-0.0006,-0.0008,-0.0003
C9,3.739,-1.530,2.615,0.0407,-0.1648,0.0453
N10,4.287,-3.787,3.231,-0.0404,0.1651,-0.0452
H11,-5.750,-1.155,-1.573,0.0001,-0.0002,0.0002
H12,-4.651,-4.038,-0.145,0.0001,-0.0004,0.0000
H13,-6.817,-2.050,1.502,-0.0002,-0.0001,0.0000
H14,0.239,-2.709,-0.858,0.0001,0.0000,0.0000
H15,-1.467,-0.443,-2.715,-0.0001,0.0001,-0.0003
H16,2.737,0.609,-4.341,-0.0002,0.0000,-0.0001
H17,4.955,1.765,-2.567,0.0001,0.0000,0.0000
H18,-0.759,3.804,-0.162,-0.0006,0.0001,0.0002
H19,1.720,1.785,3.317,-0.0004,0.0001,0.0006
H20,4.646,2.246,1.823,0.0008,0.0004,0.0001

Bond to hydrogen, length, relaxed length, force on H away from its neighbour:
C1–H11 2.057 2.057 -0.0003
C1–H12 2.056 2.056 0.0004
C1–H13 2.053 2.053 0.0002
C4–H14 2.059 2.059 0.0000
C4–H15 2.061 2.061 0.0003
N6–H16 1.913 1.913 0.0002
N6–H17 1.914 1.914 0.0001
O7–H18 1.839 1.839 0.0006
C8–H19 2.059 2.059 0.0007
C8–H20 2.057 2.057 0.0009

CN(C)[C@H]1CCC=C[C@H]1N:

Energy above the relaxed shape: 0.0982 hartree

atom,x (bohr),y (bohr),z (bohr),Fx (hartree/bohr),Fy (hartree/bohr),Fz (hartree/bohr)
C1,4.318,-2.043,0.861,-0.0428,-0.0272,0.0139
N2,2.525,-0.029,1.570,-0.0103,-0.0027,-0.0231
C3,3.844,2.428,1.677,0.0785,-0.1043,-0.0526
C4,0.366,0.130,-0.269,0.0394,-0.0459,-0.0504
C5,-0.931,-2.589,-0.569,-0.0009,0.0420,-0.0584
C6,-2.886,-2.403,-2.937,0.0058,0.0563,0.0704
C7,-4.523,0.061,-2.640,-0.0288,-0.0871,-0.0678
C8,-3.882,1.906,-1.254,0.0054,0.1037,0.0560
C9,-1.564,2.079,0.319,0.0132,0.0110,0.0508
N10,-2.361,1.732,3.045,0.1943,0.1920,-0.0225
H11,5.097,-2.004,-0.962,0.0050,0.0123,-0.0377
H12,3.530,-4.039,1.020,0.0047,0.0299,0.0051
H13,5.885,-1.938,2.041,0.0259,0.0021,0.0285
H14,2.622,3.647,2.219,-0.0722,0.0895,0.0433
H15,4.633,2.943,-0.198,-0.0050,0.0009,0.0038
H16,5.462,2.118,2.888,-0.0002,0.0098,0.0092
H17,1.184,0.676,-2.284,-0.0101,-0.0111,0.0311
H18,0.356,-4.069,-1.274,-0.0018,0.0070,0.0201
H19,-1.900,-2.889,1.179,-0.0048,-0.0154,0.0076
H20,-1.908,-2.381,-4.648,0.0190,0.0016,-0.0277
H21,-3.949,-4.046,-2.833,-0.0283,-0.0283,-0.0021
H22,-6.320,0.177,-3.761,0.0188,-0.0036,0.0127
H23,-5.075,3.691,-0.916,0.0124,-0.0326,-0.0132
H24,-0.578,4.014,0.167,-0.0232,-0.0253,0.0003
H25,-0.732,1.385,4.177,-0.0325,0.0047,-0.0241
H26,-3.426,0.557,3.257,-0.1614,-0.1792,0.0267

Bond to hydrogen, length, relaxed length, force on H away from its neighbour:
C1–H11 1.983 2.082 0.0369
C1–H12 2.152 2.053 -0.0291
C1–H13 1.964 2.058 0.0379
C3–H14 1.809 2.056 0.1220
C3–H15 2.098 2.081 -0.0051
C3–H16 2.045 2.057 0.0038
C4–H17 2.242 2.092 -0.0343
C5–H18 2.084 2.053 -0.0129
C5–H19 2.021 2.066 0.0112
C6–H20 1.971 2.069 0.0335
C6–H21 1.960 2.063 0.0390
C7–H22 2.121 2.047 -0.0228
C8–H23 2.173 2.046 -0.0356
C9–H24 2.177 2.063 -0.0330
N10–H25 2.014 1.917 -0.0406
N10–H26 1.600 1.913 0.2426

OB(O)/C=C/OCC1CC1:

Energy above the relaxed shape: 0.0344 hartree

atom,x (bohr),y (bohr),z (bohr),Fx (hartree/bohr),Fy (hartree/bohr),Fz (hartree/bohr)
O1,1.930,-4.886,-5.572,0.0293,-0.0352,0.0138
B2,0.814,-2.655,-5.331,-0.0301,0.0290,-0.0150
O3,-0.596,-1.871,-7.378,-0.0008,0.0372,0.0428
C4,0.911,-1.032,-2.941,0.0149,-0.0007,0.0332
C5,-0.233,1.251,-2.747,0.0091,-0.0372,-0.0370
O6,-0.262,2.918,-0.949,0.0034,0.0138,0.0281
C7,0.997,2.283,1.387,-0.0193,0.0281,0.0085
C8,-0.488,0.381,2.950,0.0083,0.1207,0.0689
C9,-0.027,0.591,5.833,-0.0291,0.0702,-0.0446
C10,-2.654,1.444,4.623,0.0273,-0.0148,-0.0051
H11,2.908,-5.312,-4.080,-0.0062,-0.0001,-0.0116
H12,-0.567,-2.925,-8.752,0.0031,-0.0316,-0.0353
H13,2.013,-1.786,-1.291,-0.0110,0.0090,-0.0152
H14,-1.225,1.840,-4.416,-0.0071,0.0087,-0.0028
H15,2.898,1.693,1.069,0.0136,-0.0101,-0.0094
H16,1.183,4.243,2.244,-0.0077,-0.0291,0.0016
H17,-0.650,-1.350,2.352,-0.0101,-0.0909,-0.0385
H18,1.084,2.268,6.521,-0.0097,-0.0267,-0.0071
H19,-0.189,-0.997,6.926,0.0050,-0.0357,0.0246
H20,-2.972,3.513,4.521,-0.0002,-0.0204,-0.0001
H21,-4.317,0.177,4.872,0.0170,0.0158,0.0002

Bond to hydrogen, length, relaxed length, force on H away from its neighbour:
O1–H11 1.834 1.807 -0.0127
O3–H12 1.732 1.812 0.0473
C4–H13 2.123 2.046 -0.0207
C5–H14 2.029 2.043 0.0083
C7–H15 2.016 2.065 0.0173
C7–H16 2.147 2.058 -0.0266
C8–H17 1.839 2.041 0.0990
C9–H18 2.126 2.042 -0.0284
C9–H19 1.935 2.037 0.0428
C10–H20 2.096 2.041 -0.0201
C10–H21 2.105 2.039 -0.0229

C=C(/C=C\c1ccc(N)cc1)OC(C)=O:

Energy above the relaxed shape: 0.0223 hartree

atom,x (bohr),y (bohr),z (bohr),Fx (hartree/bohr),Fy (hartree/bohr),Fz (hartree/bohr)
C1,0.175,5.024,-5.551,-0.0063,0.0585,-0.0572
C2,0.461,3.048,-4.127,-0.0050,-0.0325,0.0249
C3,0.566,0.458,-5.100,-0.0030,-0.0016,0.0306
C4,0.289,-1.703,-3.773,-0.0012,0.0035,-0.0149
C5,-0.549,-2.043,-1.173,0.0389,-0.0332,0.0079
C6,0.773,-3.832,0.366,0.0006,0.0018,-0.0010
C7,0.144,-4.339,2.874,-0.0435,0.0472,-0.0339
C8,-2.005,-3.065,3.870,0.0024,0.0188,-0.0243
N9,-2.806,-3.529,6.290,-0.0192,0.0008,-0.0025
C10,-3.357,-1.284,2.328,0.0389,-0.0344,0.0046
C11,-2.549,-0.827,-0.141,-0.0272,-0.0004,0.0301
O12,0.501,3.414,-1.483,0.0084,-0.0065,-0.0209
C13,2.752,2.756,-0.403,-0.0392,0.0203,0.0458
C14,2.474,2.921,2.427,-0.0395,0.0111,0.0037
O15,4.627,2.252,-1.461,0.0346,-0.0126,-0.0308
H16,0.121,6.980,-4.776,0.0003,-0.0208,-0.0046
H17,0.006,4.897,-7.713,0.0033,-0.0025,0.0397
H18,1.037,0.328,-7.027,0.0053,-0.0012,-0.0208
H19,0.661,-3.441,-4.805,0.0002,0.0015,0.0009
H20,2.399,-4.839,-0.397,-0.0035,0.0046,-0.0024
H21,1.213,-5.524,3.987,0.0208,-0.0269,0.0218
H22,-3.731,-2.151,7.166,-0.0097,0.0105,-0.0004
H23,-1.559,-4.219,7.452,0.0244,-0.0165,0.0163
H24,-4.966,-0.376,3.073,-0.0156,0.0091,0.0069
H25,-3.697,0.385,-1.223,-0.0072,0.0160,-0.0144
H26,1.575,4.791,3.008,0.0129,-0.0248,-0.0096
H27,1.168,1.393,3.086,0.0111,0.0121,-0.0059
H28,4.275,2.709,3.257,0.0180,-0.0018,0.0104

Bond to hydrogen, length, relaxed length, force on H away from its neighbour:
C1–H16 2.105 2.037 -0.0210
C1–H17 2.172 2.038 -0.0396
C3–H18 1.988 2.045 0.0215
C4–H19 2.055 2.049 -0.0017
C6–H20 2.059 2.045 -0.0041
C7–H21 1.946 2.047 0.0403
N9–H22 1.877 1.900 0.0123
N9–H23 1.839 1.901 0.0330
C10–H24 1.992 2.047 0.0193
C11–H25 1.989 2.043 0.0217
C14–H26 2.155 2.055 -0.0295
C14–H27 2.115 2.061 -0.0174
C14–H28 1.994 2.049 0.0208